## Reaction enthalpies from bond strengths, computed (gas phase, 298.15 K, bond dissociation enthalpies in kJ/mol, ±2 kJ/mol)

CN(C)CC=C=C[SiH3] + CCl (chloromethane) → C (methane) + CN(C)C(Cl)C=C=C[SiH3]
Broken: H-C in CN(C)CC=C=C[SiH3] 345, C-Cl in CCl (chloromethane) 350
Formed: H-C in C (methane) 438, C-Cl in CN(C)C(Cl)C=C=C[SiH3] 299
ΔH = 695 - 737 = -42 kJ/mol